**Electron affinities of radicals, computed (gas phase, 298.15 K, ±0.5 kcal/mol)**

| radical | anion | electron affinity (kcal/mol) |
| --- | --- | --- |
| CC(O[N+](=O)[O-])B([O])O | CC(O[N+](=O)[O-])B([O-])O | 84.1 |